Spiral of single atoms of C and O, C17O12, calculated:

Start (Å):
C -0.32 0.74 0.05
C -1.30 -0.08 -0.04
O -1.06 -1.36 0.05
C 0.05 -1.97 -0.06
C 1.35 -1.67 -0.11
C 2.26 -0.76 -0.04
O 2.56 0.56 -0.02
O 2.15 1.79 -0.01
O 1.31 2.87 -0.02
O 0.09 3.24 0.04
C -1.29 3.13 -0.02
O -2.49 2.40 -0.06
C -3.28 1.52 -0.05
O -3.84 0.20 -0.05
C -3.75 -1.01 -0.01
O -3.38 -2.23 -0.03
O -2.59 -3.35 0.02
O -1.43 -4.05 0.10
C -0.19 -4.35 0.09
O 1.09 -4.50 -0.01
C 2.39 -3.97 0.01
C 3.40 -3.36 -0.05
C 4.27 -2.32 0.10
O 4.92 -1.05 0.02
C 5.04 0.25 0.17
C 4.96 1.56 -0.04
C 4.50 2.76 0.07
C 3.69 3.88 -0.04
C 2.84 4.72 0.02

Relaxed: C14O5, CO2 (carbon dioxide), O2, 2 CO (carbon monoxide) and O
Energy released: 4600 kJ/mol, ±2%

Heated to 2200 K, 1.5 ps at each temperature: C13O5, CO2 (carbon dioxide), 3 CO (carbon monoxide) and O2

---

Table of single atoms of H and O, H10O11:

Start (Å):
H -1.03 -1.34 0.01
O -0.17 -1.42 0.03
O 0.93 -1.32 0.00
H 1.95 -1.40 0.06
H 2.08 -0.70 0.00
H 2.06 0.37 0.01
O 2.08 1.32 0.01
H 1.07 1.38 -0.00
O 0.15 1.43 -0.04
O -0.87 1.45 -0.01
H -1.88 1.35 0.03
O -2.02 0.58 -0.07
O -2.16 -0.29 0.06
H -2.09 -1.34 -0.95
H -2.02 -1.32 -2.00
H -2.11 1.52 -0.93
O -2.14 1.43 -2.13
H 2.12 -1.39 -1.06
O 2.01 -1.38 -2.13
O 2.19 1.42 -1.01
O 2.01 1.47 -2.00

Relaxed: 2 HO2, H2O, 2 H2, 2 O2 (oxygen) and 2 HO
Energy released: 1484 kcal/mol, ±2%

Relaxed positions (Å):
H -1.45 -2.24 0.82
O -0.60 -2.69 0.58
O -0.10 -1.90 -0.36
H 3.04 -3.11 1.47
H 3.49 -3.03 0.89
H 2.92 1.57 0.86
O 2.19 1.28 0.30
H 2.45 0.41 -0.02
O -0.46 1.10 -0.99
O -1.02 1.77 -0.17
H -3.14 0.26 -0.35
O -3.08 -0.72 -0.22
O -2.51 -0.84 0.97
H -2.00 3.21 -3.32
H -1.39 2.83 -3.14
H -2.67 2.30 -1.37
O -2.80 1.93 -0.48
H 1.77 -1.79 -0.68
O 2.64 -1.39 -0.85
O 3.03 1.55 -2.95
O 1.85 1.34 -3.10

Heated to 2200 K, 1.5 ps at each temperature: H2O3, H2O, HO2, 2 H2, 2 O2 (oxygen) and HO

---

Tree of single atoms of C and O, C6O6:

Start (Å):
O (0.07, 0.07, 0.02); C (0.01, 1.19, -0.07); O (0.04, 2.42, 0.11); C (-0.01, 3.61, 0.08); O (-0.06, 4.86, 0.04); C (0.01, 5.99, -0.05); O (-2.57, 2.61, -0.10); C (-1.36, 2.22, -0.12); O (1.29, 2.16, 0.08); C (2.54, 2.77, 0.12); O (-1.69, 4.79, 0.03); C (1.85, 4.81, 0.10)

Relaxed: CO2, C2O and 3 CO (carbon monoxide)
Energy released: 41.4 eV, ±2%